**Conformers (computed, isolated molecules, atoms numbered as in the SMILES, hydrogens last, ±0.1 kcal/mol)**

C[C@H](CNN)c1ncc(NN)n1CCC[C@]12CCN[C@@H]1CCNC2

conformer,shape,relative energy (kcal/mol)
1,C1-C2-C3-N4 -82°; C2-C3-N4-N5 60°; C3-N4-N5-H32 -91°; C1-C2-C6-N7 63°; C8-C9-N10-N11 89°; C15 on C16 axial; C17 on C16 equatorial; N19 on C20 equatorial,0.00
2,C1-C2-C3-N4 76°; C2-C3-N4-N5 177°; C3-N4-N5-H32 -28°; C1-C2-C6-N7 102°; C8-C9-N10-N11 -95°; C15 on C16 axial; C17 on C16 equatorial; N19 on C20 equatorial,0.13
3,C1-C2-C3-N4 -54°; C2-C3-N4-N5 -80°; C3-N4-N5-H32 -33°; C1-C2-C6-N7 28°; C8-C9-N10-N11 -8°; C15 on C16 axial; C17 on C16 equatorial; N19 on C20 equatorial,1.23
4,C1-C2-C3-N4 -75°; C2-C3-N4-N5 165°; C3-N4-N5-H32 -32°; C1-C2-C6-N7 23°; C8-C9-N10-N11 110°; C15 on C16 axial; C17 on C16 equatorial; N19 on C20 equatorial,1.83
5,C1-C2-C3-N4 66°; C2-C3-N4-N5 -175°; C3-N4-N5-H32 -82°; C1-C2-C6-N7 104°; C8-C9-N10-N11 9°; C15 on C16 axial; C17 on C16 equatorial; N19 on C20 equatorial,3.98

C[C@H](CNN)c1ncc(NN)n1CCC[C@@]12CCN[C@H]1CCNC2

conformer,shape,relative energy (kcal/mol)
1,C1-C2-C3-N4 65°; C2-C3-N4-N5 178°; C3-N4-N5-H32 -30°; C1-C2-C6-N7 61°; C8-C9-N10-N11 92°; C15 on C16 axial; C17 on C16 equatorial; N19 on C20 equatorial,0.00
2,C1-C2-C3-N4 -54°; C2-C3-N4-N5 -173°; C3-N4-N5-H32 35°; C1-C2-C6-N7 73°; C8-C9-N10-N11 -60°; C15 on C16 axial; C17 on C16 equatorial; N19 on C20 equatorial; hydrogen bond N4-H···N7 2.20 Å,0.31
3,C1-C2-C3-N4 65°; C2-C3-N4-N5 57°; C3-N4-N5-H32 151°; C1-C2-C6-N7 55°; C8-C9-N10-N11 -86°; C15 on C16 axial; C17 on C16 equatorial; N19 on C20 equatorial,0.80
4,C1-C2-C3-N4 -88°; C2-C3-N4-N5 61°; C3-N4-N5-H32 -85°; C1-C2-C6-N7 20°; C8-C9-N10-N11 104°; C15 on C16 axial; C17 on C16 equatorial; N19 on C20 equatorial,5.42
5,C1-C2-C3-N4 174°; C2-C3-N4-N5 167°; C3-N4-N5-H32 51°; C1-C2-C6-N7 -107°; C8-C9-N10-N11 8°; C15 on C16 axial; C17 on C16 equatorial; N19 on C20 equatorial,5.62

C[C@H](CNN)c1ncc(NN)n1CCC[C@@]12CCN[C@@H]1CCNC2

conformer,shape,relative energy (kcal/mol)
1,C1-C2-C3-N4 173°; C2-C3-N4-N5 -77°; C3-N4-N5-H32 164°; C1-C2-C6-N7 44°; C8-C9-N10-N11 -83°; C15 on C16 axial; C17 on C16 equatorial; N19 on C20 axial,0.00
2,C1-C2-C3-N4 -83°; C2-C3-N4-N5 60°; C3-N4-N5-H32 154°; C1-C2-C6-N7 50°; C8-C9-N10-N11 109°; C15 on C16 axial; C17 on C16 equatorial; N19 on C20 axial,1.98
3,C1-C2-C3-N4 -57°; C2-C3-N4-N5 82°; C3-N4-N5-H32 -30°; C1-C2-C6-N7 81°; C8-C9-N10-N11 -88°; C15 on C16 axial; C17 on C16 equatorial; N19 on C20 axial; hydrogen bond N4-H···N7 2.21 Å,2.00
4,C1-C2-C3-N4 -179°; C2-C3-N4-N5 -61°; C3-N4-N5-H32 26°; C1-C2-C6-N7 64°; C8-C9-N10-N11 87°; C15 on C16 axial; C17 on C16 equatorial; N19 on C20 axial,3.65
5,C1-C2-C3-N4 67°; C2-C3-N4-N5 -177°; C3-N4-N5-H32 -83°; C1-C2-C6-N7 -110°; C8-C9-N10-N11 89°,8.59

C[C@H](CNN)c1nnsn1

conformer,shape,relative energy (kcal/mol)
1,C1-C2-C3-N4 -173°; C2-C3-N4-N5 -70°; C3-N4-N5-H18 86°; C1-C2-C6-N7 55°,0.00
2,C1-C2-C3-N4 176°; C2-C3-N4-N5 -74°; C3-N4-N5-H18 -91°; C1-C2-C6-N7 -114°,0.59
3,C1-C2-C3-N4 63°; C2-C3-N4-N5 77°; C3-N4-N5-H18 -88°; C1-C2-C6-N7 61°,1.00
4,C1-C2-C3-N4 64°; C2-C3-N4-N5 73°; C3-N4-N5-H18 -157°; C1-C2-C6-N7 65°,1.07
5,C1-C2-C3-N4 165°; C2-C3-N4-N5 78°; C3-N4-N5-H18 -90°; C1-C2-C6-N7 -122°,1.33

C[C@H](CNNC(=O)O)/C(=N/O)[C@]1(C)[C@](S)(Cl)C[C@@H](C(N)=O)[C@@]1(F)S

conformer,shape,relative energy (kcal/mol)
1,C1-C2-C3-N4 73°; C2-C3-N4-N5 178°; C3-N4-N5-C6 -81°; N4-N5-C6-O7 8°; N5-C6-O8-H33 -180°,0.00
2,C1-C2-C3-N4 65°; C2-C3-N4-N5 69°; C3-N4-N5-C6 73°; N4-N5-C6-O7 2°; N5-C6-O8-H33 -176°,0.86
3,C1-C2-C3-N4 -54°; C2-C3-N4-N5 -164°; C3-N4-N5-C6 79°; N4-N5-C6-O7 -6°; N5-C6-O8-H33 180°,3.66
4,C1-C2-C3-N4 172°; C2-C3-N4-N5 -176°; C3-N4-N5-C6 83°; N4-N5-C6-O7 -9°; N5-C6-O8-H33 180°,4.87

C[C@H](CNNC(=O)O)/C(=N/O)[C@@]1(C)[C@](F)(S)[C@H](C(N)=O)C[C@]1(S)Cl

conformer,shape,relative energy (kcal/mol)
1,C1-C2-C3-N4 168°; C2-C3-N4-N5 179°; C3-N4-N5-C6 83°; N4-N5-C6-O7 -8°; N5-C6-O8-H33 179°,0.00
2,C1-C2-C3-N4 75°; C2-C3-N4-N5 167°; C3-N4-N5-C6 -75°; N4-N5-C6-O7 5°; N5-C6-O8-H33 180°,0.80
3,C1-C2-C3-N4 68°; C2-C3-N4-N5 174°; C3-N4-N5-C6 -96°; N4-N5-C6-O7 163°; N5-C6-O8-H33 5°,1.35
4,C1-C2-C3-N4 69°; C2-C3-N4-N5 77°; C3-N4-N5-C6 84°; N4-N5-C6-O7 -10°; N5-C6-O8-H33 179°,2.79
5,C1-C2-C3-N4 91°; C2-C3-N4-N5 -53°; C3-N4-N5-C6 99°; N4-N5-C6-O7 -13°; N5-C6-O8-H33 179°,3.75